**Electron affinities of radicals (computed, gas phase, 298.15 K, machine-learned potential, ±0.5 kcal/mol)**

| radical | anion | electron affinity (kcal/mol) |
| --- | --- | --- |
| COc1cnsc1N[NH] | COc1cnsc1N[NH-] | 22.2 |
| COc1cnsc1[N]N | COc1cnsc1[N-]N | 34.4 |